Computed proton affinity by substituent (isolated molecules, 298.15 K, ±0.5 kcal/mol)

| substituent | molecule | product | proton affinity (kcal/mol) |
| --- | --- | --- | --- |
| cyano | N#CCC(=O)C(=O)C#N | N#CCC(=O)C(=[OH+])C#N | 157.0 |
| H | N#CCC(=O)C=O | N#CCC(=O)C=[OH+] | 167.8 |
| methyl | CC(=O)C(=O)CC#N | CC(=[OH+])C(=O)CC#N | 179.2 |
| oxiranyl | N#CCC(=O)C(=O)C1CO1 | N#CCC(=O)C(=[OH+])C1CO1 | 181.9 |
| allyl | C=CCC(=O)C(=O)CC#N | C=CCC(=[OH+])C(=O)CC#N | 183.6 |
| phenoxy | N#CCC(=O)C(=O)Oc1ccccc1 | N#CCC(=O)C(=[OH+])Oc1ccccc1 | 188.8 |

| substituent | molecule | product | proton affinity (kcal/mol) |
| --- | --- | --- | --- |
| chloro | CC(=O)CC(=O)CCl | CC(=O)CC(=[OH+])CCl | 193.7 |
| carboxy | CC(=O)CC(=O)CC(=O)O | CC(=O)CC(=[OH+])CC(=O)O | 204.5 |
| mercapto | CC(=O)CC(=O)CS | CC(=O)CC(=[OH+])CS | 206.5 |
| methyl | CCC(=O)CC(C)=O | CCC(=[OH+])CC(C)=O | 208.6 |
| vinyl | C=CCC(=O)CC(C)=O | C=CCC(=[OH+])CC(C)=O | 208.8 |
| ethyl | CCCC(=O)CC(C)=O | CCCC(=[OH+])CC(C)=O | 209.1 |
| dimethylamino | CC(=O)CC(=O)CN(C)C | CC(=O)CC(=[OH+])CN(C)C | 209.7 |
| isopropyl | CC(=O)CC(=O)CC(C)C | CC(=O)CC(=[OH+])CC(C)C | 210.0 |
| hydroxymethyl | CC(=O)CC(=O)CCO | CC(=O)CC(=[OH+])CCO | 210.4 |
| phenyl | CC(=O)CC(=O)Cc1ccccc1 | CC(=O)CC(=[OH+])Cc1ccccc1 | 211.0 |
| tert-butyl | CC(=O)CC(=O)CC(C)(C)C | CC(=O)CC(=[OH+])CC(C)(C)C | 211.2 |
| benzyl | CC(=O)CC(=O)CCc1ccccc1 | CC(=O)CC(=[OH+])CCc1ccccc1 | 214.2 |